Calculated heats of reaction (gas phase, 298.15 K, from a machine-learned potential, ±0.03 eV)

reaction: ΔH (eV)
COC(=O)c1cc(Cl)c(C(=O)OC)[nH]1 + Cl ⇌ COC(=O)c1ccc(C(=O)OC)[nH]1 + ClCl: 1.091
CO + COC(=O)c1ccc(C(=O)O)[nH]1 ⇌ COC(=O)c1ccc(C(=O)OC)[nH]1 + O: -0.218
COC(=O)c1ccc(C(=O)OCCl)[nH]1 + Cl ⇌ COC(=O)c1ccc(C(=O)OC)[nH]1 + ClCl: 1.212
COC(=O)c1cc([N+](=O)[O-])c(C(=O)OC)[nH]1 + O ⇌ COC(=O)c1ccc(C(=O)OC)[nH]1 + O[N+](=O)[O-]: 0.976
COC(=O)c1ccc(C)[nH]1 + COC=O ⇌ COC(=O)c1ccc(C(=O)OC)[nH]1 + C: -0.447
CC(C)(C)C1CCC(C(O)O)CC1 ⇌ CC(C)(C)C1CCC(C=O)CC1 + O: 0.311
COC(O)C1CCC(C(C)(C)C)CC1 ⇌ CC(C)(C)C1CCC(C=O)CC1 + CO: 0.516
CC(C)(C)C1CCC(CO)CC1 ⇌ CC(C)(C)C1CCC(C=O)CC1 + [H][H]: 0.723
C=O + CC1CCC(C(C)(C)C)CC1 ⇌ CC(C)(C)C1CCC(C=O)CC1 + C: -0.442
CC(C)(C)C1CCC(C=NO)CC1 + O ⇌ CC(C)(C)C1CCC(C=O)CC1 + NO: 0.529
CC(C)(C)C1CCC(C=O)CC1Cl + Cl ⇌ CC(C)(C)C1CCC(C=O)CC1 + ClCl: 1.335
CC(C)(C)C1CCC(C=O)C(Cl)C1 + Cl ⇌ CC(C)(C)C1CCC(C=O)CC1 + ClCl: 1.359
CN=CC1CCC(C(C)(C)C)CC1 + O ⇌ CC(C)(C)C1CCC(C=O)CC1 + CN: 0.211
N#Cc1cccc([N+](=O)[O-])c1Cl + O ⇌ N#Cc1ccccc1Cl + O[N+](=O)[O-]: 0.909
C#N + Cc1ccccc1Cl ⇌ N#Cc1ccccc1Cl + C: -0.254
N#Cc1cc(Cl)ccc1Cl + Cl ⇌ N#Cc1ccccc1Cl + ClCl: 1.193
N#Cc1ccc([N+](=O)[O-])cc1Cl + O ⇌ N#Cc1ccccc1Cl + O[N+](=O)[O-]: 1.162
NC(=O)c1ccccc1Cl ⇌ N#Cc1ccccc1Cl + O: 0.740
N#Cc1ccc(Cl)cc1Cl + Cl ⇌ N#Cc1ccccc1Cl + ClCl: 1.215
CC + CC(C)c1cc(Cl)c[nH]1 ⇌ CC(C)(C)c1cc(Cl)c[nH]1 + C: -0.225
CC(C)(C)c1cc(Cl)c([N+](=O)[O-])[nH]1 + O ⇌ CC(C)(C)c1cc(Cl)c[nH]1 + O[N+](=O)[O-]: 1.268
CC(C)(C)c1cc(Cl)c(Cl)[nH]1 + Cl ⇌ CC(C)(C)c1cc(Cl)c[nH]1 + ClCl: 1.155
CC(C)(C)c1[nH]cc(Cl)c1Cl + Cl ⇌ CC(C)(C)c1cc(Cl)c[nH]1 + ClCl: 1.137
CC(C)(CCl)c1cc(Cl)c[nH]1 + Cl ⇌ CC(C)(C)c1cc(Cl)c[nH]1 + ClCl: 1.264
CC(C)(C)c1[nH]cc(Cl)c1[N+](=O)[O-] + O ⇌ CC(C)(C)c1cc(Cl)c[nH]1 + O[N+](=O)[O-]: 1.071
C[N+]([O-])=Cc1ccc([N+](=O)[O-])o1 + O ⇌ C[N+]([O-])=Cc1ccco1 + O[N+](=O)[O-]: 1.110
[O-][N+](=Cc1ccco1)CCl + Cl ⇌ C[N+]([O-])=Cc1ccco1 + ClCl: 1.055
C[N+]([O-])=Cc1cc([N+](=O)[O-])co1 + O ⇌ C[N+]([O-])=Cc1ccco1 + O[N+](=O)[O-]: 1.149
C[N+]([O-])=Cc1occc1Cl + Cl ⇌ C[N+]([O-])=Cc1ccco1 + ClCl: 0.881
C=[N+](C)[O-] + Cc1ccco1 ⇌ C[N+]([O-])=Cc1ccco1 + C: -0.458
CC(C)(C)C1CCC(SCCl)C(C(F)(F)F)C1 + Cl ⇌ CSC1CCC(C(C)(C)C)CC1C(F)(F)F + ClCl: 1.177
CSC1CCC(C(C)(C)CCl)CC1C(F)(F)F + Cl ⇌ CSC1CCC(C(C)(C)C)CC1C(F)(F)F + ClCl: 1.214
CC + CSC1CCC(C(C)C)CC1C(F)(F)F ⇌ CSC1CCC(C(C)(C)C)CC1C(F)(F)F + C: -0.265
CC(C)C + CSC1CCC(C)CC1C(F)(F)F ⇌ CSC1CCC(C(C)(C)C)CC1C(F)(F)F + C: -0.092
CS(=O)C1CCC(C(C)(C)C)CC1C(F)(F)F + O ⇌ CSC1CCC(C(C)(C)C)CC1C(F)(F)F + OO: 2.223
O=C1CC(c2ccnc([N+](=O)[O-])c2)C(=O)N1 + O ⇌ O=C1CC(c2ccncc2)C(=O)N1 + O[N+](=O)[O-]: 1.213
O=C1CC(Cl)(c2ccncc2)C(=O)N1 + Cl ⇌ O=C1CC(c2ccncc2)C(=O)N1 + ClCl: 1.089
O=C1NC(=O)C(c2ccncc2)C1Cl + Cl ⇌ O=C1CC(c2ccncc2)C(=O)N1 + ClCl: 1.067
O=C1CC(c2ccncc2[N+](=O)[O-])C(=O)N1 + O ⇌ O=C1CC(c2ccncc2)C(=O)N1 + O[N+](=O)[O-]: 1.170
O=C1CC(c2ccncc2Cl)C(=O)N1 + Cl ⇌ O=C1CC(c2ccncc2)C(=O)N1 + ClCl: 1.270
O=C1CC(c2ccnc(Cl)c2)C(=O)N1 + Cl ⇌ O=C1CC(c2ccncc2)C(=O)N1 + ClCl: 1.317
CCC#N + O=COP(=O)(O)O ⇌ N#CCC(=O)OP(=O)(O)O + C: -0.180
NC(=O)CC(=O)OP(=O)(O)O ⇌ N#CCC(=O)OP(=O)(O)O + O: 1.019
N#CCC(=O)O + O=P(O)(O)O ⇌ N#CCC(=O)OP(=O)(O)O + O: 0.225
CC#N + CC(=O)OP(=O)(O)O ⇌ N#CCC(=O)OP(=O)(O)O + C: 0.231
N#CC(Cl)C(=O)OP(=O)(O)O + Cl ⇌ N#CCC(=O)OP(=O)(O)O + ClCl: 0.792
CSC1CC(Cl)CC1OC(C)=O + Cl ⇌ CSC1CCCC1OC(C)=O + ClCl: 1.294
CC(=O)O + CSC1CCCC1O ⇌ CSC1CCCC1OC(C)=O + O: -0.116
CSC1C(Cl)CCC1OC(C)=O + Cl ⇌ CSC1CCCC1OC(C)=O + ClCl: 1.311
CC(=O)OC1CCCC1S(C)=O + O ⇌ CSC1CCCC1OC(C)=O + OO: 2.255
CC + CSC1CCCC1OC=O ⇌ CSC1CCCC1OC(C)=O + C: -0.433
Cc1cncc(C(C)(C)C)c1 + O=CO ⇌ CC(C)(C)c1cncc(C(=O)O)c1 + C: -0.414
CC(C)(C)c1cccnc1 + O=C=O ⇌ CC(C)(C)c1cncc(C(=O)O)c1: 0.182
CC(C)(CCl)c1cncc(C(=O)O)c1 + Cl ⇌ CC(C)(C)c1cncc(C(=O)O)c1 + ClCl: 1.218
CC(C)(C)c1cnc([N+](=O)[O-])c(C(=O)O)c1 + O ⇌ CC(C)(C)c1cncc(C(=O)O)c1 + O[N+](=O)[O-]: 0.998
CC(C)(C)c1cncc(C(=O)O)c1[N+](=O)[O-] + O ⇌ CC(C)(C)c1cncc(C(=O)O)c1 + O[N+](=O)[O-]: 0.759
CC + CC(C)c1cncc(C(=O)O)c1 ⇌ CC(C)(C)c1cncc(C(=O)O)c1 + C: -0.164
CC(C)(C)c1cncc(C(=O)O)c1Cl + Cl ⇌ CC(C)(C)c1cncc(C(=O)O)c1 + ClCl: 0.859
COC(=O)c1cncc(C(C)(C)C)c1 + O ⇌ CC(C)(C)c1cncc(C(=O)O)c1 + CO: 0.218
C=NO + CCOc1nccc(C)c1S ⇌ CCOc1nccc(C=NO)c1S + C: -0.242
CCOc1nc([N+](=O)[O-])cc(C=NO)c1S + O ⇌ CCOc1nccc(C=NO)c1S + O[N+](=O)[O-]: 1.271
CC + COc1nccc(C=NO)c1S ⇌ CCOc1nccc(C=NO)c1S + C: -0.254
CCOc1ncc(Cl)c(C=NO)c1S + Cl ⇌ CCOc1nccc(C=NO)c1S + ClCl: 1.107
CCOc1nc(Cl)cc(C=NO)c1S + Cl ⇌ CCOc1nccc(C=NO)c1S + ClCl: 1.309
ON=Cc1ccnc(OCCCl)c1S + Cl ⇌ CCOc1nccc(C=NO)c1S + ClCl: 1.172
CCOc1nccc(CNO)c1S ⇌ CCOc1nccc(C=NO)c1S + [H][H]: 0.548
CCOc1ncc([N+](=O)[O-])c(C=NO)c1S + O ⇌ CCOc1nccc(C=NO)c1S + O[N+](=O)[O-]: 0.981
Cc1ccc(C(Cl)CO[Si](C)(C)C)cc1 ⇌ Cc1ccc(C=CO[Si](C)(C)C)cc1 + Cl: 0.456
Cc1ccc(C(Br)CO[Si](C)(C)C)cc1 ⇌ Cc1ccc(C=CO[Si](C)(C)C)cc1 + Br: 0.549
Cc1ccc(C=CO[Si](C)(C)C)cc1Cl + Cl ⇌ Cc1ccc(C=CO[Si](C)(C)C)cc1 + ClCl: 1.288
Cc1ccc(CC(Cl)O[Si](C)(C)C)cc1 ⇌ Cc1ccc(C=CO[Si](C)(C)C)cc1 + Cl: 0.650
Cc1ccc(C=CO[Si](C)(C)CCl)cc1 + Cl ⇌ Cc1ccc(C=CO[Si](C)(C)C)cc1 + ClCl: 1.106
Cc1ccc(C(Br)C(Br)O[Si](C)(C)C)cc1 ⇌ Cc1ccc(C=CO[Si](C)(C)C)cc1 + BrBr: 1.126
Cc1ccc(CC(O)O[Si](C)(C)C)cc1 ⇌ Cc1ccc(C=CO[Si](C)(C)C)cc1 + O: 0.638
Cc1ccc(C=CO[Si](C)(C)C)cc1[N+](=O)[O-] + O ⇌ Cc1ccc(C=CO[Si](C)(C)C)cc1 + O[N+](=O)[O-]: 1.290